# Reaction thermochemistry (calculated, isolated molecules, 298.15 K, ±0.02 eV)

| reaction | reaction enthalpy (eV) | ΔG (eV) |
| --- | --- | --- |
| CC1=NOCC1 + ClCl (chlorine) ⇌ ClCC1=NOCC1 + Cl (hydrogen chloride) | -1.126 | -1.110 |
| CC1=NOCC1 + [H][H] (hydrogen) ⇌ CC1CCON1 | -0.445 | -0.051 |
| CC1=NOCC1 + ClCl (chlorine) ⇌ CC1=NOCC1Cl + Cl (hydrogen chloride) | -1.240 | -1.217 |
| CCC1=NOCC1 + C (methane) ⇌ CC (ethane) + CC1=NOCC1 | 0.101 | 0.067 |
| CCC1=NOCC1 + [H][H] (hydrogen) ⇌ CCC1CCON1 | -0.451 | -0.063 |
| CCC1=NOCC1 + ClCl (chlorine) ⇌ CC(Cl)C1=NOCC1 + Cl (hydrogen chloride) | -1.283 | -1.256 |
| CCC1=NOCC1 + ClCl (chlorine) ⇌ CCC1=NOCC1Cl + Cl (hydrogen chloride) | -1.240 | -1.217 |
| CN(C)C1=NOCC1 + ClCl (chlorine) ⇌ CN(CCl)C1=NOCC1 + Cl (hydrogen chloride) | -1.420 | -1.401 |
| CN(C)C1=NOCC1 + [H][H] (hydrogen) ⇌ CN(C)C1CCON1 | -0.276 | 0.099 |
| CN(C)C1=NOCC1 + ClCl (chlorine) ⇌ CN(C)C1=NOCC1Cl + Cl (hydrogen chloride) | -1.219 | -1.191 |